Conformers of COC[C@@H]1C=C[C@H](F)C=C1, computed (isolated molecules, atoms numbered as in the SMILES, hydrogens last, machine-learned potential, ±0.1 kcal/mol)

conformer: shape | ΔE (kcal/mol)
1: C1-O2-C3-C4 176°; O2-C3-C4-C5 -63° | 0.00
2: C1-O2-C3-C4 -77°; O2-C3-C4-C5 -59° | 1.32
3: C1-O2-C3-C4 -180°; O2-C3-C4-C5 63° | 1.50
4: C1-O2-C3-C4 -71°; O2-C3-C4-C5 83° | 2.43
5: C1-O2-C3-C4 72°; O2-C3-C4-C5 -93° | 3.74